## Calculated geometry (isolated molecules, Å, at the energy minimum)

### CN(C)[C@@H]1CCCCC[C@H]2NCC[C@H]12, C12H24N2

38
C12H24N2
H 2.365 -0.868 -3.039
C 0.717 -0.573 -0.119
H 2.004 0.793 2.099
H -2.358 -3.009 0.413
H -1.431 0.878 3.112
H -1.712 0.913 0.496
H -2.582 0.206 -1.437
N -1.506 -1.527 -0.782
C 1.819 1.724 0.156
H 1.957 -2.273 -0.754
C 0.172 1.905 2.171
H -3.098 -2.801 -1.177
H -0.056 -0.147 2.810
C -0.698 -0.999 0.321
H -2.356 -0.360 1.492
C 1.357 -1.475 -1.190
H 0.576 -1.927 -1.796
C -0.676 0.637 2.362
H -0.993 -0.065 -2.196
H 2.228 2.516 2.085
H 2.841 1.393 -0.049
H 3.155 -0.323 -1.551
C -1.421 0.082 1.141
H 1.745 2.753 -0.208
H -0.555 -1.856 0.989
H 1.325 -0.634 0.785
H 1.811 1.493 -2.389
C 0.856 0.865 -0.670
C -2.662 -2.272 -0.330
H -0.111 1.368 -0.701
H -3.452 -1.646 0.110
H -0.364 2.606 1.523
H 0.232 2.390 3.146
H -2.364 -1.088 -2.618
C -1.878 -0.558 -1.798
C 2.183 -0.509 -2.027
C 1.609 1.717 1.671
N 1.322 0.673 -2.051

Rotational constants (GHz): 0.829, 0.668, 0.437

### CCN(C(C)=O)[C@@H](O)[C@](F)([C@@H]1CCCNC1)n1cnnn1, C12H21FN6O2

42
C12H21FN6O2
H 0.603 -3.261 0.029
H -1.987 1.973 -3.275
F 2.402 -1.659 -0.312
C -0.185 -2.577 0.340
H 1.459 2.185 -1.837
H -0.370 -3.510 2.274
N 3.012 1.203 -0.155
C 0.156 2.953 -0.310
H -0.894 2.929 -0.021
H -2.783 -2.008 1.189
H -0.096 2.675 -2.428
H -3.251 1.096 -2.404
O -1.668 -0.737 -2.007
H -2.587 -2.645 2.831
H -0.343 0.627 1.636
C 0.420 -1.268 0.853
H -0.819 -2.369 -0.523
H 0.424 -1.177 -1.882
C 0.951 -0.296 -1.527
H 0.741 2.558 0.517
H 0.446 3.994 -0.450
N 2.168 0.414 0.543
H 2.675 0.468 -1.968
C -2.052 -2.219 1.983
H -1.526 -4.096 1.081
H -2.056 -0.366 2.827
O 2.002 -0.063 -2.411
N 3.130 1.756 1.946
C -0.712 -0.344 1.304
C -1.308 0.429 -1.953
N -1.377 -0.999 2.427
C 1.450 -0.678 -0.110
C 0.400 2.179 -1.597
H -1.397 -0.176 0.467
N 3.569 2.003 0.683
N -0.040 0.782 -1.553
H -2.283 2.337 -1.578
C -2.265 1.538 -2.316
H 0.995 -1.521 1.750
C 2.278 0.765 1.838
H 1.739 0.308 2.646
C -1.022 -3.204 1.453

Rotational constants (GHz): 0.384, 0.312, 0.242

### CCN(C(C)=O)[C@@H](O)[C@](F)([C@H]1CCCNC1)n1cnnn1, C12H21FN6O2

42
C12H21FN6O2
H -1.985 -1.346 -1.211
C 2.128 -1.553 -1.037
N -0.775 -1.871 0.379
H 0.158 -0.893 2.509
H -1.036 3.953 -0.259
N 1.556 3.630 -1.245
H -0.298 1.578 -1.015
H -3.395 -1.292 0.888
N 1.014 -1.534 -2.853
N 2.053 -2.130 -2.217
O -0.568 -0.337 2.187
H 0.895 5.466 -0.532
C 1.049 4.455 -0.155
H -0.953 2.069 1.347
H 0.918 3.673 -2.030
C -0.564 -0.496 0.810
H -0.526 4.530 1.322
O 0.935 -2.538 1.675
N 1.173 -0.617 -0.958
C 0.472 1.613 -0.236
C 0.020 -2.836 0.909
H 0.416 -4.893 1.109
H -3.192 -3.032 1.051
H -1.760 -3.058 -1.015
N 0.474 -0.628 -2.106
H 2.817 -1.776 -0.245
C 1.735 2.244 -0.841
H 0.712 2.433 1.735
H 2.070 1.675 -1.708
C -1.937 -2.138 -0.465
C -3.228 -2.214 0.333
H 0.019 -4.404 -0.547
H -1.412 0.067 0.424
H -4.075 -2.373 -0.332
H 1.833 4.510 0.605
F 1.750 0.124 1.079
C -0.027 2.467 0.931
C 0.717 0.168 0.182
C -0.226 3.909 0.475
H -1.267 -4.554 0.653
C -0.229 -4.264 0.505
H 2.535 2.213 -0.097

Rotational constants (GHz): 0.508, 0.243, 0.209

### C=C[C@@]1(NCc2csnn2)CC[C@@H]2CCC[C@H]2C1, C14H21N3S

39
C14H21N3S
C -2.068 0.222 -0.419
H -1.369 2.420 3.350
H -0.747 -3.520 -0.313
C -1.112 0.934 1.760
H 1.148 -1.630 -2.200
H 1.680 -0.516 2.922
H 4.010 0.669 -1.974
H -0.082 2.765 2.204
C -1.220 -3.174 -1.222
H 1.385 1.723 3.680
H -2.854 -0.371 0.056
H 1.975 -0.713 -0.938
N 0.109 0.084 -1.453
C -0.246 -1.143 0.652
H -0.980 -1.749 1.191
C 0.443 1.179 3.614
H -0.338 0.392 -2.310
H 0.621 -1.784 0.477
H 0.834 0.679 0.944
H 0.087 1.041 4.634
H -1.013 2.069 -0.052
C -1.727 1.423 0.464
C 0.643 -0.180 2.902
H -2.464 0.554 -1.383
C -1.351 -1.879 -1.504
H 0.039 -0.954 3.383
C 2.056 0.172 -2.857
N 1.420 0.431 -4.041
C -0.869 -0.708 -0.680
N 2.105 1.131 -4.873
C 1.334 -0.619 -1.816
H -1.592 -3.929 -1.900
C 0.113 0.065 1.495
C -0.581 1.964 2.752
C 3.311 0.716 -2.791
H -1.831 -1.596 -2.438
S 3.613 1.522 -4.239
H -1.848 0.300 2.276
H -2.630 2.009 0.648

Rotational constants (GHz): 0.580, 0.208, 0.179

### C=C[C@@]1(NCc2csnn2)CC[C@H]2CCC[C@@H]2C1, C14H21N3S

39
C14H21N3S
H -3.101 -1.033 1.127
H 0.359 -2.173 0.436
H 0.559 -2.076 -3.124
H 0.746 -3.718 3.041
H -1.073 -0.447 2.454
C 0.347 -1.335 1.142
H -1.230 -0.602 -2.501
H -2.531 0.408 -0.824
H -2.089 -1.922 -0.005
H -0.180 4.368 -0.745
C 0.484 4.418 -1.590
C 1.018 1.920 -1.872
H 0.391 -2.463 4.206
N -0.208 1.657 -1.129
H -0.998 1.901 -1.719
H -1.284 -3.428 1.912
H 1.868 1.663 -1.239
C -0.358 -0.675 -1.854
N 1.895 3.762 -3.267
C -0.391 0.264 -0.668
C 0.628 -1.496 -2.215
H -1.830 -2.585 3.356
H -1.857 1.058 0.665
C 1.227 -1.699 2.333
H 2.192 -2.111 2.042
H 1.663 -0.109 -0.052
S 0.946 5.842 -2.363
H 0.682 0.785 1.099
C -1.792 0.223 -0.038
C -1.045 -1.300 1.761
C -1.070 -2.587 2.576
C 0.669 -0.053 0.396
C -2.100 -1.081 0.695
C 0.368 -2.702 3.144
C 1.106 3.373 -2.220
H 1.421 -0.799 2.923
H 1.525 -1.617 -1.622
N 1.920 5.032 -3.470
H 1.122 1.337 -2.792

Rotational constants (GHz): 0.941, 0.153, 0.151

### C[Si](C)(C)CC=[N+]=[N-], C5H12N2Si

20
C5H12N2Si
H -0.486 0.956 -2.062
H 0.409 2.280 -1.320
H 2.127 -1.220 0.523
H -2.322 -2.561 -0.277
C -1.097 -0.877 0.667
Si 0.252 0.372 0.243
H -0.735 -1.454 1.525
C -1.553 -1.817 -0.411
N -1.038 -1.791 -1.599
H -0.343 1.892 2.114
H -1.954 -0.304 1.036
C -0.328 1.498 -1.129
C 1.814 -0.521 -0.255
H 0.884 0.728 2.616
H 1.336 2.113 1.626
H 1.684 -1.084 -1.179
H -1.267 1.986 -0.861
N -0.570 -1.752 -2.642
C 0.558 1.367 1.794
H 2.629 0.188 -0.410

Rotational constants (GHz): 2.532, 1.153, 1.065